## Deprotonation enthalpies, computed (isolated molecules, 298.15 K, ±2 kJ/mol)

### CC(=O)COc1cccc(O)c1

| ion formed | atom | deprotonation enthalpy (kJ/mol) |
| --- | --- | --- |
| CC(=O)COc1cccc([O-])c1 | O | 1435 |
| [CH2-]C(=O)COc1cccc(O)c1 | C | 1492 |
| CC(=O)[CH-]Oc1cccc(O)c1 | C | 1497 |

### CC#C[SiH2]OCNC(C)=O

| ion formed | atom | deprotonation enthalpy (kJ/mol) |
| --- | --- | --- |
| CC#C[SiH2]OC[N-]C(C)=O | N | 1490 |
| [CH2-]C(=O)NCO[SiH2]C#CC | C | 1541 |

### OCCn1cncn1

| ion formed | atom | deprotonation enthalpy (kJ/mol) |
| --- | --- | --- |
| [O-]CCn1cncn1 | O | 1509 |

### CC(=O)Oc1cc(Br)cc(C(C)=O)n1

| ion formed | atom | deprotonation enthalpy (kJ/mol) |
| --- | --- | --- |
| [CH2-]C(=O)Oc1cc(Br)cc(C(C)=O)n1 | C | 1466 |
| [CH2-]C(=O)c1cc(Br)cc(OC(C)=O)n1 | C | 1474 |

### C#CCC(=O)c1cccc(C(=O)O)c1

| ion formed | atom | deprotonation enthalpy (kJ/mol) |
| --- | --- | --- |
| C#CCC(=O)c1cccc(C(=O)[O-])c1 | O | 1391 |
| C#C[CH-]C(=O)c1cccc(C(=O)O)c1 | C | 1429 |
| [C-]#CCC(=O)c1cccc(C(=O)O)c1 | C | 1539 |

### NNC1CCC(S(=O)(=O)Nc2ccccc2)CC1

| ion formed | atom | deprotonation enthalpy (kJ/mol) |
| --- | --- | --- |
| NNC1CCC(S(=O)(=O)[N-]c2ccccc2)CC1 | N | 1393 |
| NNC1CC[C-](S(=O)(=O)Nc2ccccc2)CC1 | C | 1508 |
| [NH-]NC1CCC(S(=O)(=O)Nc2ccccc2)CC1 | N | 1613 |

### C=CC(NC=CC(C)=O)C(N)=O

| ion formed | atom | deprotonation enthalpy (kJ/mol) |
| --- | --- | --- |
| C=CC([N-]C=CC(C)=O)C(N)=O | N | 1431 |
| C=C[C-](NC=CC(C)=O)C(N)=O | C | 1447 |
| C=CC(NC=CC(C)=O)C([NH-])=O | N | 1448 |
| C=CC(NC=CC([CH2-])=O)C(N)=O | C | 1469 |